## Calculated vibrations (isolated molecules, harmonic)

### CN(c1nnsn1)[C@@H]1C[C@@H](O)CC[C@H]1S(N)(=O)=O, C8H15N5O3S2

Vibrational wavenumbers, cm⁻¹: 42, 61, 75, 92, 109, 127, 157, 169, 185, 206, 216, 245, 265, 276, 288, 303, 328, 343, 398, 411, 417, 421, 470, 504, 510, 534, 544, 568, 637, 653, 684, 735, 754, 784, 808, 847, 862, 889, 902, 927, 939, 970, 1016, 1021, 1058, 1071, 1084, 1106, 1114, 1125, 1152, 1156, 1176, 1180, 1205, 1226, 1246, 1255, 1297, 1305, 1321, 1340, 1375, 1380, 1384, 1392, 1395, 1408, 1433, 1437, 1459, 1479, 1492, 1496, 1505, 1517, 1580, 1600, 3014, 3031, 3039, 3043, 3055, 3066, 3078, 3104, 3120, 3121, 3126, 3159, 3474, 3633, 3840
Zero-point energy: 163.5 kcal/mol
Entropy at 298.15 K (vibrations below 60 cm^-1 counted as 60): 554.2 J/(mol K)
Rotational constants (GHz): 0.549, 0.281, 0.233

### CN(c1nnsn1)[C@@H]1C[C@H](O)CC[C@@H]1S(N)(=O)=O, C8H15N5O3S2

Vibrational wavenumbers, cm⁻¹: 29, 38, 68, 75, 91, 107, 136, 151, 177, 191, 204, 236, 254, 274, 291, 295, 320, 334, 360, 409, 439, 450, 471, 485, 500, 537, 553, 557, 597, 641, 658, 708, 752, 753, 804, 832, 876, 885, 896, 932, 941, 958, 986, 1051, 1073, 1082, 1089, 1115, 1119, 1154, 1160, 1161, 1175, 1192, 1209, 1227, 1262, 1272, 1289, 1315, 1328, 1342, 1373, 1380, 1389, 1402, 1406, 1410, 1420, 1435, 1461, 1490, 1493, 1506, 1518, 1532, 1591, 1608, 3012, 3029, 3037, 3045, 3046, 3062, 3094, 3101, 3115, 3119, 3123, 3174, 3530, 3643, 3818
Zero-point energy: 163.3 kcal/mol
Entropy at 298.15 K (vibrations below 60 cm^-1 counted as 60): 565.5 J/(mol K)
Rotational constants (GHz): 0.565, 0.256, 0.224

### CN(c1noc(N)n1)P(C)C, C5H11N4OP

Vibrational wavenumbers, cm⁻¹: 38, 85, 112, 139, 174, 181, 204, 225, 242, 277, 296, 340, 354, 380, 389, 465, 494, 558, 695, 715, 717, 754, 784, 834, 863, 874, 914, 923, 976, 1034, 1047, 1117, 1158, 1178, 1242, 1309, 1322, 1395, 1445, 1456, 1469, 1477, 1487, 1490, 1493, 1519, 1591, 1622, 1698, 3035, 3035, 3037, 3101, 3119, 3120, 3148, 3149, 3152, 3602, 3720
Zero-point energy: 109.7 kcal/mol
Entropy at 298.15 K (vibrations below 60 cm^-1 counted as 60): 455.8 J/(mol K)
Rotational constants (GHz): 1.591, 0.695, 0.554

### CN(c1nsc(O)n1)c1[nH]cnc1B(O)O, C6H8BN5O3S

Vibrational wavenumbers, cm⁻¹: 15, 43, 65, 114, 131, 154, 169, 188, 227, 266, 281, 286, 339, 353, 409, 430, 435, 494, 541, 548, 608, 622, 635, 640, 659, 713, 726, 735, 738, 749, 790, 826, 869, 956, 996, 1030, 1075, 1102, 1150, 1155, 1167, 1177, 1183, 1243, 1283, 1355, 1382, 1408, 1426, 1437, 1474, 1502, 1505, 1517, 1547, 1566, 1595, 1623, 3079, 3159, 3198, 3262, 3546, 3742, 3785, 3852
Zero-point energy: 107.6 kcal/mol
Entropy at 298.15 K (vibrations below 60 cm^-1 counted as 60): 502.4 J/(mol K)
Rotational constants (GHz): 1.131, 0.257, 0.211

### CN(c1onnc1Cl)[C@@H]1CCSC[C@H]1COC(F)(F)F, C10H13ClF3N3O2S

Vibrational wavenumbers, cm⁻¹: 11, 17, 24, 41, 58, 75, 103, 138, 143, 177, 189, 194, 205, 220, 252, 272, 291, 304, 334, 384, 407, 424, 440, 451, 476, 501, 523, 544, 626, 628, 644, 664, 692, 700, 711, 744, 779, 818, 852, 897, 915, 941, 971, 990, 1020, 1060, 1087, 1092, 1111, 1118, 1137, 1153, 1170, 1184, 1196, 1215, 1240, 1248, 1264, 1271, 1276, 1300, 1311, 1319, 1335, 1358, 1372, 1393, 1405, 1425, 1438, 1443, 1471, 1472, 1478, 1487, 1500, 1524, 1528, 1646, 3025, 3027, 3038, 3041, 3049, 3058, 3082, 3098, 3114, 3122, 3124, 3127, 3158
Zero-point energy: 152.8 kcal/mol
Entropy at 298.15 K (vibrations below 60 cm^-1 counted as 60): 601.2 J/(mol K)
Rotational constants (GHz): 0.310, 0.198, 0.150

### CN(c1sc(Cl)nc1CO)P(C)C, C7H12ClN2OPS

Vibrational wavenumbers, cm⁻¹: 25, 63, 68, 78, 105, 125, 166, 172, 201, 214, 235, 244, 257, 266, 302, 318, 350, 388, 403, 456, 469, 527, 576, 640, 688, 697, 720, 748, 802, 823, 865, 908, 920, 963, 998, 1066, 1072, 1090, 1153, 1186, 1217, 1287, 1314, 1331, 1344, 1370, 1429, 1456, 1460, 1462, 1472, 1477, 1483, 1497, 1511, 1518, 1605, 2999, 3024, 3028, 3033, 3082, 3113, 3119, 3119, 3134, 3136, 3138, 3813
Zero-point energy: 119.1 kcal/mol
Entropy at 298.15 K (vibrations below 60 cm^-1 counted as 60): 525.9 J/(mol K)
Rotational constants (GHz): 0.775, 0.395, 0.323